Electron affinities of radicals (calculated, gas phase, 298.15 K, ±2 kJ/mol):

| radical | anion | electron affinity (kJ/mol) |
| --- | --- | --- |
| FC(F)[N]C(=S)NOC(F)(F)F | FC(F)[N-]C(=S)NOC(F)(F)F | 383.9 |
| FC(F)NC(=S)[N]OC(F)(F)F | FC(F)NC(=S)[N-]OC(F)(F)F | 346.1 |